Isomers, computed (isolated molecules, 298.15 K):

C7H13BrO (±0.19 kcal/mol):

isomer: ΔH relative to the lowest isomer listed (kcal/mol)
CC(C)[C@H]1C[C@H](Br)CO1: 0.0
CC(C)[C@H]1C[C@@H](Br)CO1: 0.2

C10H18O3 (±0.6 kcal/mol):

C[C@H](CC(C)(C)C)OC(=O)CC=O: 0.0
CC(C)(C)/C=C/C(=O)OCCCO: 10.2
C=C[C@H](OC(=O)CCCO)C(C)C: 12.7